Calculated positions (Å) and forces (kcal/mol/Å, ±0.2), a distorted molecule. Atoms in the order of the SMILES, hydrogens last

CN(CF)C(=O)C[S@@](C)=O

Energy above the relaxed shape: 24.2 kcal/mol

20
positions, forces
C -2.245 0.156 1.086 -5.8 4.4 -101.1
N -0.837 0.035 0.832 24.0 42.3 78.4
C 0.001 0.676 1.949 -36.0 -3.1 -76.7
F 0.161 -0.219 2.949 0.0 7.1 12.7
C -0.374 -0.827 -0.097 47.2 45.8 48.0
O -1.077 -1.337 -0.893 -41.7 -42.9 -55.6
C 1.119 -0.978 -0.095 27.4 -64.8 -37.5
S 2.096 0.235 -1.063 -3.0 -86.0 -36.5
C 1.101 0.121 -2.591 -43.6 -60.2 49.3
O 1.819 1.501 -0.496 -12.0 91.8 36.3
H -2.581 -0.428 1.871 -15.8 -23.9 35.6
H -2.691 -0.160 0.088 0.2 0.1 35.1
H -2.512 1.188 1.144 -3.4 16.0 13.7
H 0.919 0.983 1.486 17.6 -4.7 4.9
H -0.534 1.626 2.184 3.8 -25.8 14.2
H 1.312 -1.973 -0.665 -5.6 35.5 21.1
H 1.592 -1.108 0.880 -3.4 7.9 -1.2
H 1.494 0.788 -3.251 27.4 42.1 -42.5
H 0.045 0.399 -2.327 23.3 -7.0 -7.0
H 1.131 -0.932 -2.988 -0.5 25.3 9.0